## Bond strengths (calculated, gas phase, 298.15 K, ±0.02 eV)

### CC(C)(C)c1cncc(C(N)=O)c1

bond	radicals formed	bond dissociation enthalpy (eV)
C-C	[CH3] (methyl radical) + C[C](C)c1cncc(C(N)=O)c1	3.304
C-N	CC(C)(C)c1cncc([C]=O)c1 + [NH2] (amino radical)	4.277
C-C	C[C](C)C (tert-butyl radical) + NC(=O)c1c[c]cnc1	4.328
C-C	CC(C)(C)c1c[c]cnc1 + N[C]=O	4.371
C-H	[CH2]C(C)(C)c1cncc(C(N)=O)c1 + [H] (hydrogen atom)	4.448
C-H	CC(C)(C)c1cn[c]c(C(N)=O)c1 + [H] (hydrogen atom)	4.534
C-H	CC(C)(C)c1[c]ncc(C(N)=O)c1 + [H] (hydrogen atom)	4.589
C-H	CC(C)(C)c1[c]c(C(N)=O)cnc1 + [H] (hydrogen atom)	4.769
N-H	CC(C)(C)c1cncc(C([NH])=O)c1 + [H] (hydrogen atom)	4.817

### CC(C)(C)c1cncc(C2CC2)c1

bond	radicals formed	bond dissociation enthalpy (eV)
C-C	[CH3] (methyl radical) + C[C](C)c1cncc(C2CC2)c1	3.304
C-H	CC(C)(C)c1cncc([C]2CC2)c1 + [H] (hydrogen atom)	4.261
C-C	C[C](C)C (tert-butyl radical) + [c]1cncc(C2CC2)c1	4.285
C-H	[CH2]C(C)(C)c1cncc(C2CC2)c1 + [H] (hydrogen atom)	4.427
C-H	CC(C)(C)c1[c]ncc(C2CC2)c1 + [H] (hydrogen atom)	4.581
C-H	CC(C)(C)c1cn[c]c(C2CC2)c1 + [H] (hydrogen atom)	4.599
C-H	CC(C)(C)c1cncc(C2[CH]C2)c1 + [H] (hydrogen atom)	4.709
C-H	CC(C)(C)c1[c]c(C2CC2)cnc1 + [H] (hydrogen atom)	4.778
C-C	CC(C)(C)c1c[c]cnc1 + [CH]1CC1	4.897

### CC(C)(C)c1cncc(C=O)c1

bond	radicals formed	bond dissociation enthalpy (eV)
C-C	[CH3] (methyl radical) + C[C](C)c1cncc(C=O)c1	3.304
C-H	CC(C)(C)c1cncc([C]=O)c1 + [H] (hydrogen atom)	3.953
C-C	CC(C)(C)c1c[c]cnc1 + [CH]=O (formyl radical)	4.288
C-C	C[C](C)C (tert-butyl radical) + O=Cc1c[c]cnc1	4.335
C-H	[CH2]C(C)(C)c1cncc(C=O)c1 + [H] (hydrogen atom)	4.429
C-H	CC(C)(C)c1[c]ncc(C=O)c1 + [H] (hydrogen atom)	4.583
C-H	CC(C)(C)c1cn[c]c(C=O)c1 + [H] (hydrogen atom)	4.659
C-H	CC(C)(C)c1[c]c(C=O)cnc1 + [H] (hydrogen atom)	4.868

### CC(C)(C)c1cncc(CN)c1

bond	radicals formed	bond dissociation enthalpy (eV)
C-N	[CH2]c1cncc(C(C)(C)C)c1 + [NH2] (amino radical)	3.185
C-C	[CH3] (methyl radical) + C[C](C)c1cncc(CN)c1	3.303
C-H	CC(C)(C)c1cncc([CH]N)c1 + [H] (hydrogen atom)	3.487
C-C	CC(C)(C)c1c[c]cnc1 + [CH2]N	4.148
C-C	C[C](C)C (tert-butyl radical) + NCc1c[c]cnc1	4.283
N-H	CC(C)(C)c1cncc(C[NH])c1 + [H] (hydrogen atom)	4.339
C-H	[CH2]C(C)(C)c1cncc(CN)c1 + [H] (hydrogen atom)	4.428
C-H	CC(C)(C)c1[c]ncc(CN)c1 + [H] (hydrogen atom)	4.592
C-H	CC(C)(C)c1cn[c]c(CN)c1 + [H] (hydrogen atom)	4.626
C-H	CC(C)(C)c1[c]c(CN)cnc1 + [H] (hydrogen atom)	4.806

### CC(C)(C)c1cncc(CO)c1

bond	radicals formed	bond dissociation enthalpy (eV)
C-C	[CH3] (methyl radical) + C[C](C)c1cncc(CO)c1	3.300
C-O	[CH2]c1cncc(C(C)(C)C)c1 + [OH] (hydroxyl radical)	3.531
C-H	CC(C)(C)c1cncc([CH]O)c1 + [H] (hydrogen atom)	3.613
C-C	C[C](C)C (tert-butyl radical) + OCc1c[c]cnc1	4.297
C-C	CC(C)(C)c1c[c]cnc1 + [CH2]O	4.309
C-H	[CH2]C(C)(C)c1cncc(CO)c1 + [H] (hydrogen atom)	4.428
O-H	CC(C)(C)c1cncc(C[O])c1 + [H] (hydrogen atom)	4.566
C-H	CC(C)(C)c1[c]ncc(CO)c1 + [H] (hydrogen atom)	4.572
C-H	CC(C)(C)c1cn[c]c(CO)c1 + [H] (hydrogen atom)	4.634
C-H	CC(C)(C)c1[c]c(CO)cnc1 + [H] (hydrogen atom)	4.834

### CC(C)(C)c1cncc(S(C)(=O)=O)c1

bond	radicals formed	bond dissociation enthalpy (eV)
C-S	CC(C)(C)c1cncc([S](=O)=O)c1 + [CH3] (methyl radical)	3.122
C-C	[CH3] (methyl radical) + C[C](C)c1cncc(S(C)(=O)=O)c1	3.293
C-S	CC(C)(C)c1c[c]cnc1 + C[S](=O)=O	3.568
C-C	C[C](C)C (tert-butyl radical) + CS(=O)(=O)c1c[c]cnc1	4.356
C-H	[CH2]C(C)(C)c1cncc(S(C)(=O)=O)c1 + [H] (hydrogen atom)	4.438
C-H	[CH2]S(=O)(=O)c1cncc(C(C)(C)C)c1 + [H] (hydrogen atom)	4.525
C-H	CC(C)(C)c1[c]ncc(S(C)(=O)=O)c1 + [H] (hydrogen atom)	4.591
C-H	CC(C)(C)c1cn[c]c(S(C)(=O)=O)c1 + [H] (hydrogen atom)	4.693
C-H	CC(C)(C)c1[c]c(S(C)(=O)=O)cnc1 + [H] (hydrogen atom)	4.881